Bonds broken and formed, calculated (gas phase, 298.15 K, bond dissociation enthalpies in kJ/mol, ±1.9 kJ/mol)

Nc1cnc(N)cn1 + Cl (hydrogen chloride) -> Nc1cnc(N)c(Cl)n1 + [H][H] (hydrogen)
Broken: C-H in Nc1cnc(N)cn1 446, Cl-H in Cl (hydrogen chloride) 431
Formed: C-Cl in Nc1cnc(N)c(Cl)n1 390, H-H in [H][H] (hydrogen) 435
ΔH = 877 - 825 = 52 kJ/mol

CC(=O)CN=C=S + [H][H] (hydrogen) -> C (methane) + O=CCN=C=S
Broken: C-C in CC(=O)CN=C=S 355, H-H in [H][H] (hydrogen) 435
Formed: C-H in C (methane) 438, C-H in O=CCN=C=S 373
ΔH = 790 - 811 = -21 kJ/mol